# Calculated bonds broken and formed (gas phase, 298.15 K, bond dissociation enthalpies in kJ/mol, ±2 kJ/mol)

Cc1c[nH]c(C=O)n1 + BrBr -> O=Cc1nc(Br)c[nH]1 + CBr: ΔH 5.3 kJ/mol
  broken: C-C in Cc1c[nH]c(C=O)n1 460.1, Br-Br in BrBr 192.5
  formed: C-Br in O=Cc1nc(Br)c[nH]1 353.8, C-Br in CBr 293.5